## Geometry and vibrations of O=C[C@@H](O)C(=O)OCC(F)(F)F, C5H5F3O4, calculated (isolated molecules, Å, at the energy minimum)

17
C5H5F3O4
O -1.536 -1.798 2.267
C -1.388 -1.293 1.184
C -1.632 0.199 0.997
O -2.062 0.788 2.169
C -0.337 0.816 0.483
O 0.422 1.489 1.109
O -0.170 0.446 -0.815
C 1.062 0.816 -1.414
C 1.945 -0.407 -1.503
F 1.393 -1.362 -2.254
F 3.116 -0.080 -2.048
F 2.175 -0.930 -0.298
H -1.069 -1.865 0.303
H -2.375 0.311 0.201
H -1.970 0.122 2.863
H 1.568 1.575 -0.824
H 0.857 1.173 -2.418

Vibrational wavenumbers, cm⁻¹: 28, 38, 55, 66, 109, 191, 239, 276, 312, 318, 339, 389, 419, 494, 536, 571, 652, 672, 726, 771, 832, 860, 938, 1007, 1026, 1066, 1173, 1207, 1220, 1223, 1252, 1317, 1340, 1362, 1394, 1428, 1441, 1491, 1775, 1853, 3016, 3035, 3106, 3175, 3729
Zero-point energy: 69.3 kcal/mol
Entropy at 298.15 K (vibrations below 60 cm^-1 counted as 60): 455.7 J/(mol K)
Rotational constants (GHz): 1.834, 0.511, 0.460